Computed enthalpies of homolysis of COCC(O)CC(=O)OC (isolated molecules, 298.15 K, ±2 kJ/mol):

bond	radicals formed	enthalpy of homolysis (kJ/mol)
O-H	COCC([O])CC(=O)OC + [H]	457
C-O	COCC(O)C[C]=O + C[O]	425
C-H	[CH2]OC(=O)CC(O)COC + [H]	417
C-O	COC[CH]CC(=O)OC + [OH]	413
C-H	CO[CH]C(O)CC(=O)OC + [H]	405
C-H	[CH2]OCC(O)CC(=O)OC + [H]	404
C-H	COCC(O)[CH]C(=O)OC + [H]	403
C-C	[CH2]C(O)COC + CO[C]=O	399
C-H	COC[C](O)CC(=O)OC + [H]	393
C-O	COCC(O)CC([O])=O + [CH3]	374
C-O	C[O] + [CH2]C(O)CC(=O)OC	363
C-C	COC[CH]O + [CH2]C(=O)OC	352
C-C	[CH2]OC + COC(=O)C[CH]O	350
C-O	[CH3] + COC(=O)CC(O)C[O]	350